# Deprotonation enthalpies of CC(=O)CS(=O)(=O)C(O)Oc1ncc(O)c(S(C)(=O)=O)c1NO, calculated (isolated molecules, 298.15 K, machine-learned potential, ±0.8 kcal/mol)

ion formed	atom	deprotonation enthalpy (kcal/mol)
CC(=O)[CH-]S(=O)(=O)C(O)Oc1ncc(O)c(S(C)(=O)=O)c1NO	C	321.3
CC(=O)CS(=O)(=O)C(O)Oc1ncc([O-])c(S(C)(=O)=O)c1NO	O	322.0
CC(=O)CS(=O)(=O)C(O)Oc1ncc(O)c(S(C)(=O)=O)c1[N-]O	N	329.9
[CH2-]S(=O)(=O)c1c(O)cnc(OC(O)S(=O)(=O)CC(C)=O)c1NO	C	337.5
CC(=O)CS(=O)(=O)C(O)Oc1ncc(O)c(S(C)(=O)=O)c1N[O-]	O	339.3
CC(=O)CS(=O)(=O)[C-](O)Oc1ncc(O)c(S(C)(=O)=O)c1NO	C	353.8